Distorted molecules: calculated positions (Å), relaxed positions (Å), forces (eV/Å, ±0.009) and work on the way back, half of force times distance (eV); atoms in the order of the SMILES, hydrogens last

# CC(=O)/C=C/CC(F)F

atom x y z x0 y0 z0 Fx Fy Fz work
C1 -0.704 -0.495 -2.481 -0.690 -0.533 -2.565 0.474 -3.043 -5.600 0.296
C2 0.043 0.621 -2.111 0.080 0.686 -2.128 3.424 6.790 0.148 0.283
O3 0.342 1.648 -2.853 0.325 1.593 -2.900 -1.371 -4.081 2.092 0.075
C4 0.528 0.731 -0.689 0.543 0.783 -0.724 1.497 6.277 -4.718 0.257
C5 0.337 -0.103 0.218 0.328 -0.150 0.207 -2.850 -6.191 1.880 0.148
C6 0.774 0.027 1.560 0.792 -0.030 1.623 0.312 -2.626 3.652 0.193
C7 -0.425 -0.112 2.600 -0.365 -0.057 2.590 2.684 1.544 0.074 0.123
F8 -1.041 -1.303 2.512 -1.034 -1.237 2.480 0.246 0.482 0.197 0.014
F9 0.109 0.084 3.890 0.095 0.023 3.863 -0.579 -0.873 -1.222 0.047
H10 -0.154 -1.453 -2.375 -0.096 -1.434 -2.418 0.020 0.626 0.118 0.004
H11 -1.564 -0.638 -1.959 -1.602 -0.638 -1.979 -2.572 -0.082 1.591 0.033
H12 -0.946 -0.438 -3.627 -0.942 -0.430 -3.616 0.258 -0.007 2.179 0.012
H13 1.042 1.759 -0.459 1.086 1.692 -0.492 -0.832 -2.090 -0.595 0.062
H14 -0.264 -1.063 -0.015 -0.217 -1.051 -0.045 1.062 1.471 0.330 0.029
H15 1.336 0.927 1.679 1.341 0.899 1.775 0.087 0.730 0.571 0.017
H16 1.463 -0.846 1.864 1.444 -0.864 1.890 -0.819 1.182 -0.536 -0.010
H17 -1.068 0.738 2.481 -1.085 0.747 2.439 -1.042 -0.106 -0.160 0.012

Sum of the work: 1.594 eV. Energy above the relaxed shape: 1.595 eV

# CN(C)[C@@H](C=O)CCCO

atom x y z x0 y0 z0 Fx Fy Fz work
C1 1.393 -2.019 -0.265 1.393 -2.019 -0.265 0.012 0.000 -0.027 0.000
N2 0.732 -0.818 0.238 0.732 -0.818 0.238 -0.036 -0.045 -0.056 0.000
C3 1.492 -0.305 1.373 1.492 -0.305 1.373 0.009 0.026 -0.009 0.000
C4 0.617 0.169 -0.840 0.617 0.169 -0.840 0.008 -0.011 -0.426 0.000
C5 -0.196 -0.418 -1.977 -0.196 -0.418 -1.977 0.859 1.543 -5.411 0.000
O6 -0.013 -0.069 -3.245 -0.030 -0.101 -3.130 -0.900 -1.715 6.239 0.394
C7 -0.048 1.495 -0.435 -0.048 1.495 -0.435 -0.052 0.084 0.002 0.000
C8 -1.550 1.483 -0.131 -1.550 1.483 -0.131 0.002 -0.018 0.011 0.000
C9 -1.998 0.709 1.102 -1.998 0.709 1.102 0.018 0.036 -0.009 0.000
O10 -1.972 -0.692 0.938 -1.972 -0.692 0.938 -0.002 -0.032 -0.010 0.000
H11 1.450 -2.758 0.529 1.450 -2.758 0.529 -0.007 -0.018 0.013 0.000
H12 2.410 -1.801 -0.619 2.410 -1.801 -0.619 -0.007 -0.002 -0.001 0.000
H13 0.829 -2.450 -1.091 0.829 -2.450 -1.091 0.010 0.009 0.014 0.000
H14 2.487 0.050 1.070 2.487 0.050 1.070 -0.014 -0.002 0.006 0.000
H15 1.619 -1.108 2.097 1.619 -1.108 2.097 -0.004 0.005 -0.008 0.000
H16 0.963 0.507 1.862 0.963 0.507 1.862 0.003 -0.009 -0.004 0.000
H17 1.613 0.406 -1.244 1.613 0.406 -1.244 -0.025 0.013 0.022 0.000
H18 -0.992 -1.124 -1.683 -0.992 -1.124 -1.683 0.119 0.174 -0.347 0.000
H19 0.494 1.929 0.407 0.494 1.929 0.407 0.010 -0.022 -0.012 0.000
H20 0.119 2.166 -1.280 0.119 2.166 -1.280 0.002 -0.017 0.003 0.000
H21 -2.110 1.111 -0.992 -2.110 1.111 -0.992 0.001 -0.003 -0.011 0.000
H22 -1.852 2.525 0.004 -1.852 2.525 0.004 0.005 0.004 0.005 0.000
H23 -3.031 0.970 1.322 -3.031 0.970 1.322 -0.011 0.002 0.002 0.000
H24 -1.397 1.016 1.968 -1.397 1.016 1.968 -0.001 -0.003 0.001 0.000
H25 -1.044 -0.940 0.777 -1.044 -0.940 0.777 0.000 0.003 0.010 0.000

Sum of the work: 0.394 eV. Energy above the relaxed shape: 0.454 eV

# C=CC[C@@H](CCC(C)=O)OC(C)=O

atom x y z x0 y0 z0 Fx Fy Fz work
C1 -1.955 -3.488 0.213 -1.989 -3.579 0.272 -0.617 -16.357 1.225 0.791
C2 -1.963 -2.322 0.086 -2.081 -2.257 0.134 -2.705 16.422 -2.843 0.625
C3 -1.505 -1.210 1.088 -1.567 -1.269 1.134 -1.010 -4.458 0.460 0.173
C4 -0.547 -0.347 0.445 -0.522 -0.313 0.578 5.008 1.366 3.350 0.309
C5 0.853 -1.033 -0.089 0.695 -1.023 0.015 -5.937 0.309 1.631 0.555
C6 1.833 -0.015 -0.404 1.805 -0.079 -0.411 1.849 -1.733 -0.834 0.032
C7 2.433 0.676 0.842 2.419 0.680 0.750 1.281 3.585 -8.811 0.404
C8 3.197 1.951 0.459 3.192 1.921 0.403 -0.040 -0.153 0.614 -0.015
O9 2.311 0.367 1.918 2.298 0.291 1.892 -1.233 -3.039 7.556 0.025
O10 -1.170 0.381 -0.530 -1.177 0.437 -0.481 -1.064 1.603 -1.680 0.007
C11 -0.915 1.690 -0.567 -0.910 1.749 -0.571 3.340 2.963 0.446 0.095
C12 -1.706 2.445 -1.772 -1.720 2.381 -1.665 0.921 -4.539 4.620 0.386
O13 -0.041 2.260 0.177 -0.117 2.332 0.126 -3.514 -1.872 -2.579 0.132
H14 -2.463 -4.351 -0.495 -2.383 -4.253 -0.475 1.398 2.560 1.609 0.197
H15 -1.524 -3.942 1.145 -1.521 -4.021 1.143 -0.229 0.256 -0.937 -0.010
H16 -2.578 -1.720 -0.770 -2.556 -1.846 -0.750 1.614 -1.880 1.466 0.151
H17 -1.137 -1.795 2.011 -1.123 -1.795 1.982 -0.162 1.360 -1.214 0.016
H18 -2.373 -0.618 1.352 -2.395 -0.670 1.518 -0.246 -0.039 0.229 0.023
H19 -0.195 0.361 1.288 -0.222 0.392 1.349 -0.467 -0.720 -1.435 -0.049
H20 1.050 -1.628 0.778 1.073 -1.688 0.793 0.817 -0.611 0.194 0.029
H21 0.364 -1.628 -0.858 0.384 -1.645 -0.826 1.176 -0.331 -0.589 0.005
H22 2.557 -0.659 -0.966 2.619 -0.644 -0.876 0.688 0.923 0.725 0.061
H23 1.521 0.616 -1.209 1.468 0.633 -1.165 -0.343 1.030 0.001 0.018
H24 3.859 2.191 1.304 3.767 2.257 1.261 -0.582 0.398 -0.146 0.043
H25 3.867 1.768 -0.369 3.848 1.742 -0.449 -0.137 0.017 -0.577 0.024
H26 2.430 2.724 0.214 2.476 2.692 0.116 0.827 -0.441 0.249 0.014
H27 -1.450 3.396 -1.659 -1.518 3.446 -1.695 0.887 3.997 -0.088 0.071
H28 -2.653 2.202 -1.389 -2.778 2.201 -1.491 -1.833 0.175 -0.506 0.140
H29 -1.438 1.932 -2.620 -1.460 1.924 -2.617 0.318 -0.793 -2.136 -0.004

Sum of the work: 4.252 eV. Energy above the relaxed shape: 4.208 eV

# COc1ccc(C(=S)CS(C)(=O)=O)cc1

atom x y z x0 y0 z0 Fx Fy Fz work
C1 -4.043 0.271 2.422 -4.043 0.271 2.422 0.005 -0.002 0.013 0.000
O2 -3.663 1.109 1.343 -3.663 1.109 1.343 -0.020 0.006 0.010 0.000
C3 -2.536 0.789 0.677 -2.536 0.789 0.677 0.014 -0.022 0.005 0.000
C4 -2.185 1.647 -0.375 -2.185 1.647 -0.375 -0.034 -0.007 0.020 0.000
C5 -1.050 1.407 -1.111 -1.050 1.407 -1.111 0.026 -0.004 -0.009 0.000
C6 -0.221 0.301 -0.837 -0.221 0.301 -0.837 -0.021 0.024 0.026 0.000
C7 0.985 0.067 -1.629 0.985 0.067 -1.629 0.096 -0.085 -0.068 0.000
S8 1.552 1.113 -2.759 1.552 1.113 -2.759 -0.026 0.034 0.020 0.000
C9 1.755 -1.213 -1.416 1.755 -1.213 -1.416 0.194 -0.070 -0.227 0.000
S10 2.980 -1.163 -0.104 2.980 -1.163 -0.104 8.303 -6.527 -15.844 0.000
C11 4.163 0.030 -0.634 4.163 0.030 -0.634 0.049 -0.187 -0.321 0.000
O12 2.435 -0.735 0.951 2.360 -0.677 1.094 -8.595 6.641 16.650 1.705
O13 3.607 -2.453 -0.111 3.607 -2.453 -0.111 0.014 0.080 -0.230 0.000
C14 -0.592 -0.546 0.213 -0.592 -0.546 0.213 0.023 0.048 -0.006 0.000
C15 -1.733 -0.310 0.970 -1.733 -0.310 0.970 -0.011 0.014 0.009 0.000
H16 -3.276 0.261 3.198 -3.276 0.261 3.198 -0.008 0.001 -0.013 0.000
H17 -4.958 0.696 2.819 -4.958 0.696 2.819 0.000 -0.002 -0.001 0.000
H18 -4.231 -0.747 2.079 -4.231 -0.747 2.079 0.001 0.007 -0.003 0.000
H19 -2.824 2.491 -0.586 -2.824 2.491 -0.586 -0.003 0.007 -0.002 0.000
H20 -0.778 2.071 -1.919 -0.778 2.071 -1.919 0.001 -0.009 -0.001 0.000
H21 2.305 -1.473 -2.316 2.305 -1.473 -2.316 -0.095 -0.008 -0.033 0.000
H22 1.124 -2.055 -1.130 1.124 -2.055 -1.130 -0.007 -0.012 -0.008 0.000
H23 4.944 -0.002 0.122 4.944 -0.002 0.122 0.033 0.002 0.011 0.000
H24 3.700 1.010 -0.672 3.700 1.010 -0.672 0.010 0.011 -0.012 0.000
H25 4.556 -0.259 -1.605 4.556 -0.259 -1.605 0.066 0.091 0.020 0.000
H26 0.027 -1.385 0.488 0.027 -1.385 0.488 -0.006 -0.029 -0.010 0.000
H27 -1.972 -0.979 1.781 -1.972 -0.979 1.781 -0.008 -0.003 0.004 0.000

Sum of the work: 1.705 eV. Energy above the relaxed shape: 1.414 eV

# C=C(C#CC)/C=C\N

atom x y z x0 y0 z0 Fx Fy Fz work
C1 1.817 0.802 1.674 1.793 0.847 1.723 1.150 2.449 1.541 0.079
C2 0.823 0.739 0.797 0.808 0.741 0.807 -0.248 -0.900 -0.163 0.000
C3 0.471 -0.575 0.386 0.445 -0.569 0.339 -1.219 -2.597 -1.326 0.039
C4 0.128 -1.686 -0.027 0.154 -1.678 -0.045 0.249 1.581 0.425 0.006
C5 -0.237 -3.025 -0.549 -0.204 -3.017 -0.502 1.975 0.345 4.904 0.149
C6 0.138 1.887 0.273 0.137 1.926 0.283 1.859 1.463 1.554 0.035
C7 -0.883 1.960 -0.546 -0.902 2.002 -0.572 -1.614 0.495 -1.659 0.047
N8 -1.674 0.953 -1.066 -1.655 0.978 -1.109 -1.537 -0.309 -3.312 0.053
H9 2.136 1.813 2.049 2.095 1.817 2.091 -0.288 -1.122 -0.430 -0.005
H10 2.291 -0.034 2.138 2.297 -0.028 2.104 0.101 -0.474 -0.136 0.001
H11 0.658 -3.472 -0.865 0.658 -3.519 -0.938 1.047 -0.733 -0.969 0.053
H12 -0.563 -3.667 0.316 -0.568 -3.622 0.327 0.076 0.635 -0.752 0.010
H13 -0.965 -3.012 -1.229 -0.987 -2.973 -1.258 -2.662 0.130 -2.823 0.073
H14 0.521 2.874 0.634 0.529 2.868 0.640 -0.263 -1.043 -0.360 0.001
H15 -1.181 2.966 -0.835 -1.253 2.988 -0.846 -0.209 -0.269 0.017 0.004
H16 -2.166 1.165 -2.067 -2.092 1.182 -1.988 1.863 -0.605 3.507 0.202
H17 -1.286 -0.002 -1.030 -1.252 0.057 -1.054 -0.281 0.954 -0.014 0.024

Sum of the work: 0.771 eV. Energy above the relaxed shape: 0.800 eV